# Bond strengths (computed, gas phase, 298.15 K, ±2 kJ/mol)

## c1c[nH]c(C2CO2)c1

bond: radicals formed; bond dissociation enthalpy (kJ/mol)
N-H: C1=C[N]C(C2CO2)=C1 + [H]; 387.8
C-H: c1c[nH]c([C]2CO2)c1 + [H]; 408.7
C-H: [CH]1OC1c1ccc[nH]1 + [H]; 433.1
C-C: [c]1ccc[nH]1 + [CH]1CO1; 492.8
C-H: [c]1c[nH]c(C2CO2)c1 + [H]; 499.4
C-H: [c]1cc[nH]c1C1CO1 + [H]; 500.0
C-H: [c]1ccc(C2CO2)[nH]1 + [H]; 501.5

## C=CCNC(=O)OCF

C-H: C=C[CH]NC(=O)OCF + [H]; 334.2
C-N: [CH2]C=C + [NH]C(=O)OCF; 346.5
C-C: [CH]=C + [CH2]NC(=O)OCF; 395.5
C-O: C=CCNC([O])=O + [CH2]F; 396.9
C-O: C=CCN[C]=O + [O]CF; 397.1
C-H: C=CCNC(=O)O[CH]F + [H]; 426.3
C-N: C=CC[NH] + O=[C]OCF; 431.8
N-H: C=CC[N]C(=O)OCF + [H]; 456.3
C-H: C=[C]CNC(=O)OCF + [H]; 458.9
C-H: [CH]=CCNC(=O)OCF + [H]; 465.2
C-F: [CH2]OC(=O)NCC=C + [F]; 484.5

## CCC(O)C(O)[N+](=O)[O-]

C-N: CCC(O)[CH]O + O=[N+][O-]; 253.5
C-C: CC[CH]O + O=[N+]([O-])[CH]O; 327.2
C-C: [CH2]C + O=[N+]([O-])C(O)[CH]O; 360.9
C-H: CCC(O)[C](O)[N+](=O)[O-] + [H]; 364.8
C-C: [CH3] + [CH2]C(O)C(O)[N+](=O)[O-]; 380.4
C-H: CC[C](O)C(O)[N+](=O)[O-] + [H]; 390.2
C-O: CC[CH]C(O)[N+](=O)[O-] + [OH]; 405.4
C-O: CCC(O)[CH][N+](=O)[O-] + [OH]; 408.3
C-H: C[CH]C(O)C(O)[N+](=O)[O-] + [H]; 417.0
C-H: [CH2]CC(O)C(O)[N+](=O)[O-] + [H]; 425.1
O-H: CCC([O])C(O)[N+](=O)[O-] + [H]; 453.2
O-H: CCC(O)C([O])[N+](=O)[O-] + [H]; 455.3

## COc1c[nH]c(C)n1

C-O: [CH3] + Cc1nc([O])c[nH]1; 241.0
N-H: COC1=C[N]C(C)=N1 + [H]; 343.6
C-H: [CH2]c1nc(OC)c[nH]1 + [H]; 363.5
C-H: [CH2]Oc1c[nH]c(C)n1 + [H]; 407.7
C-O: C[O] + Cc1n[c]c[nH]1; 444.6
C-C: COc1c[nH][c]n1 + [CH3]; 460.6
C-H: COc1[c][nH]c(C)n1 + [H]; 487.1

## CCCC(=O)CF

C-C: [CH2]C + [CH2]C(=O)CF; 346.4
C-C: CCC[C]=O + [CH2]F; 348.4
C-C: [CH2]CC + O=[C]CF; 358.7
C-C: [CH3] + [CH2]CC(=O)CF; 374.4
C-H: CC[CH]C(=O)CF + [H]; 381.3
C-H: CCCC(=O)[CH]F + [H]; 381.4
C-H: C[CH]CC(=O)CF + [H]; 414.1
C-H: [CH2]CCC(=O)CF + [H]; 424.6
C-F: [CH2]C(=O)CCC + [F]; 437.9

## CCCC#CCO

C-C: [CH2]C + [CH2]C#CCO; 326.4
C-O: [CH2]C#CCCC + [OH]; 337.1
C-H: CCCC#C[CH]O + [H]; 349.6
C-H: CC[CH]C#CCO + [H]; 371.2
C-C: [CH3] + [CH2]CC#CCO; 379.2
C-H: C[CH]CC#CCO + [H]; 418.6
C-H: [CH2]CCC#CCO + [H]; 425.4
O-H: CCCC#CC[O] + [H]; 443.2
C-C: [C]#CCCC + [CH2]O; 498.2
C-C: [CH2]CC + [C]#CCO; 523.1

## FC(F)c1cncnc1

C-H: F[C](F)c1cncnc1 + [H]; 393.4
C-C: F[CH]F + [c]1cncnc1; 440.8
C-H: FC(F)c1[c]ncnc1 + [H]; 446.8
C-F: [F] + F[CH]c1cncnc1; 449.6
C-H: FC(F)c1cn[c]nc1 + [H]; 457.9

## C#CC(C)CC(F)(F)F

C-C: C#C[CH]CC(F)(F)F + [CH3]; 326.0
C-C: C#C[CH]C + [CH2]C(F)(F)F; 331.6
C-H: C#C[C](C)CC(F)(F)F + [H]; 362.3
C-C: C#CC([CH2])C + F[C](F)F; 421.9
C-H: C#CC(C)[CH]C(F)(F)F + [H]; 428.9
C-H: C#CC([CH2])CC(F)(F)F + [H]; 431.4
C-C: [C]#C + C[CH]CC(F)(F)F; 510.2
C-F: C#CC(C)C[C](F)F + [F]; 529.5
C-H: [C]#CC(C)CC(F)(F)F + [H]; 558.3